Geometry, computed (gas phase, Å, at the energy minimum):

27
C10H11F3O3
F -2.204 -1.777 -4.004
H 2.040 1.923 1.611
C -1.312 -0.954 -3.484
C -0.970 0.470 -1.627
F -0.992 -0.044 -4.407
O 0.401 0.560 0.269
O -1.842 -0.404 -2.383
C -1.806 1.671 -1.245
H 0.037 -1.211 -0.743
H -0.134 0.785 -2.250
H 3.240 1.205 3.658
H -1.327 -0.585 0.210
H 1.305 -2.605 3.433
C 1.891 0.937 2.027
C 2.352 -0.753 3.685
C -0.478 -0.304 -0.421
H 0.114 -1.897 1.411
C 0.793 -1.211 1.893
C 2.556 0.526 3.169
H 2.874 -1.072 4.575
C 1.009 0.066 1.388
F -0.196 -1.647 -3.228
C 1.473 -1.611 3.044
H -1.210 2.326 -0.615
H -2.671 1.326 -0.669
H -2.744 1.858 -2.924
O -2.199 2.421 -2.371
SMILES: OC[C@@H](COc1ccccc1)OC(F)(F)F

36
C15H12F3N5O
C -1.324 1.999 -3.261
C 1.757 -1.700 4.471
C -2.092 0.822 -3.383
C 0.001 0.920 0.976
C 2.180 0.562 2.080
C -0.696 1.423 -1.132
C -2.989 -1.247 -2.752
C 4.195 -0.127 1.309
H -2.339 -2.082 -3.022
H 0.343 0.916 3.092
H -3.897 -1.437 -4.752
F 2.510 -2.733 4.091
C -1.436 0.211 -1.172
C -2.155 -0.068 -2.339
N -1.457 -0.650 -0.115
N -2.799 0.357 -4.492
H -3.670 -1.590 -1.978
C -3.715 -0.686 -3.988
H -4.671 -0.246 -3.688
C -0.747 -0.292 0.924
H 2.925 1.138 0.055
C 0.846 1.237 2.180
H 4.640 -1.222 3.079
O 2.394 -0.517 4.310
H -3.225 1.064 -5.070
H 0.973 2.318 2.220
C 2.790 -0.218 3.023
N 0.022 1.762 -0.029
H -1.264 2.707 -4.079
H 5.092 -0.339 0.757
N -0.652 2.297 -2.169
F 0.622 -1.765 3.778
N 4.010 -0.629 2.572
C 3.088 0.610 0.979
F 1.477 -1.831 5.751
H -0.739 -0.961 1.776
SMILES: FC(F)(F)Oc1[nH]ccc1Cc1cnc2c3c(cnc2n1)NCC3

27
C13H13N
H 3.054 -0.661 0.826
C 0.186 2.650 2.432
C -0.074 0.153 -0.241
C 1.366 -1.616 -1.108
N -0.362 1.187 0.599
H 0.274 1.435 4.230
H -0.690 2.904 4.401
H 1.078 3.233 2.667
C 0.546 1.542 1.485
H 2.508 1.232 2.345
H 0.590 -2.775 -2.704
H -1.325 1.528 3.492
H -0.526 3.305 1.934
C -1.048 -0.222 -1.195
C 1.151 -0.552 -0.197
C 1.803 0.892 1.600
H -2.662 -2.749 -4.621
C -1.829 -2.578 -3.955
C -0.425 2.097 3.719
H -1.976 0.334 -1.210
C -0.830 -1.258 -2.076
C 0.405 -1.960 -2.019
C -1.878 -1.602 -3.043
H -2.770 -0.988 -2.988
H -0.973 -3.228 -4.065
C 2.103 -0.148 0.764
H 2.304 -2.155 -1.072
SMILES: C=Cc1ccc2ccc(CC)nc2c1

26
C10H10F3NO2
H 2.789 -1.158 -2.884
C -1.382 -0.422 2.752
C -1.742 1.177 1.076
H -2.798 -0.006 -1.130
C -1.020 0.709 -0.159
C -1.724 0.104 -1.205
C -1.066 -0.362 -2.327
H -2.651 1.708 0.800
O -0.138 0.156 3.020
C 1.038 0.367 -1.399
H 2.536 -1.073 -4.640
H -1.619 -1.286 3.359
C 2.282 -0.621 -3.687
O 0.878 -0.727 -3.566
C 0.322 -0.235 -2.427
F 0.896 -1.706 3.660
N -2.157 0.023 1.879
H -1.105 1.856 1.643
H 2.109 0.483 -1.455
F 1.717 0.231 4.122
H 2.601 0.423 -3.683
F -0.038 -0.480 5.151
C 0.597 -0.448 3.979
C 0.357 0.830 -0.271
H -1.603 -0.830 -3.139
H 0.919 1.290 0.531
SMILES: COc1ccc(C/N=C\OC(F)(F)F)cc1

27
C11H15N
H 0.126 -2.395 -1.442
H 1.828 -2.101 -1.758
C 0.514 -0.661 -2.678
H -2.789 -0.019 4.562
C -1.198 1.745 2.145
C -2.097 1.459 3.169
C -0.284 0.789 1.715
H 0.801 -2.764 -3.038
H -2.802 2.212 3.492
H 1.700 1.204 1.057
C -2.090 0.207 3.770
H -1.211 2.720 1.674
H -0.489 -0.650 -3.121
H 1.475 -0.865 -4.607
C 0.703 1.109 0.622
C 0.833 -2.067 -2.201
H 0.415 -1.218 1.978
H 1.257 0.811 -4.104
N 0.761 0.035 -0.358
H 0.236 1.368 -1.841
C -1.181 -0.757 3.341
H 2.512 -0.179 -3.354
C 1.497 -0.192 -3.751
C -0.283 -0.468 2.321
H -1.173 -1.734 3.802
H 0.445 2.072 0.163
C 0.492 0.337 -1.559
SMILES: CC(C)/C=N/Cc1ccccc1

26
C7H13BO5
H 2.312 1.222 2.667
O 0.321 -2.560 0.101
H 0.388 -0.304 -1.020
H 3.759 1.083 1.632
H -1.852 -2.760 2.219
C -0.748 1.530 -0.658
H -1.790 -0.412 1.094
C -0.775 -2.199 0.469
C 2.789 0.661 1.867
H -1.814 1.598 -0.441
H 2.902 -0.368 2.203
H -2.700 -3.108 0.723
C -1.718 -3.118 1.198
H 1.436 1.477 -2.066
O 2.304 1.014 -0.458
H -1.169 2.576 -3.827
H -2.041 -0.858 -0.579
O -1.477 2.359 -2.944
H -1.319 -4.127 1.213
C 1.926 0.681 0.645
B -0.453 1.897 -2.170
C -1.282 -0.794 0.206
C -0.199 0.162 -0.231
O 0.683 0.281 0.914
O 0.782 1.774 -2.715
H -0.265 2.293 -0.042
SMILES: CC(=O)C[C@@H](CB(O)O)OC(C)=O